# Conformers (calculated, gas phase, atoms numbered as in the SMILES, hydrogens last, machine-learned potential, ±0.4 kJ/mol)

## OCCc1ccc(-c2ccc(C(F)(F)F)cc2)[nH]1

conformer	shape	relative energy (kJ/mol)
1	H19-O1-C2-C3 -179°; O1-C2-C3-C4 67°; C2-C3-C4-C5 129°; C6-C7-C8-C9 159°; C10-C11-C12-F13 -125°; hydrogen bond N18-H···O1 2.17 Å	0.00
2	H19-O1-C2-C3 78°; O1-C2-C3-C4 -58°; C2-C3-C4-C5 -98°; C6-C7-C8-C9 -161°; C10-C11-C12-F13 161°	6.06
3	H19-O1-C2-C3 -52°; O1-C2-C3-C4 61°; C2-C3-C4-C5 -91°; C6-C7-C8-C9 -157°; C10-C11-C12-F13 -172°	7.11
4	H19-O1-C2-C3 57°; O1-C2-C3-C4 -62°; C2-C3-C4-C5 -33°; C6-C7-C8-C9 157°; C10-C11-C12-F13 19°	9.12

## OCCc1ccc(C(F)(F)F)[nH]1

conformer	shape	relative energy (kJ/mol)
1	H13-O1-C2-C3 -177°; O1-C2-C3-C4 67°; C2-C3-C4-C5 130°; C6-C7-C8-F9 123°; hydrogen bond N12-H···O1 2.18 Å	0.00
2	H13-O1-C2-C3 180°; O1-C2-C3-C4 -66°; C2-C3-C4-C5 -129°; C6-C7-C8-F9 -104°; hydrogen bond N12-H···O1 2.18 Å	0.11
3	H13-O1-C2-C3 -178°; O1-C2-C3-C4 -179°; C2-C3-C4-C5 -104°; C6-C7-C8-F9 -7°	12.84
4	H13-O1-C2-C3 -67°; O1-C2-C3-C4 -177°; C2-C3-C4-C5 100°; C6-C7-C8-F9 7°	14.93
5	H13-O1-C2-C3 -172°; O1-C2-C3-C4 70°; C2-C3-C4-C5 -64°; C6-C7-C8-F9 179°	17.86

## OCCc1ccc(C2CCC2)[nH]1

conformer	shape	relative energy (kJ/mol)
1	H13-O1-C2-C3 -72°; O1-C2-C3-C4 -66°; C2-C3-C4-C5 -139°; C6-C7-C8-C9 -131°; hydrogen bond N12-H···O1 2.17 Å	0.00
2	H13-O1-C2-C3 178°; O1-C2-C3-C4 -68°; C2-C3-C4-C5 -128°; C6-C7-C8-C9 -102°; hydrogen bond N12-H···O1 2.23 Å	0.25
3	H13-O1-C2-C3 68°; O1-C2-C3-C4 -58°; C2-C3-C4-C5 -94°; C6-C7-C8-C9 -122°	1.28
4	H13-O1-C2-C3 177°; O1-C2-C3-C4 -67°; C2-C3-C4-C5 -128°; C6-C7-C8-C9 -52°; hydrogen bond N12-H···O1 2.23 Å	1.45
5	H13-O1-C2-C3 177°; O1-C2-C3-C4 -67°; C2-C3-C4-C5 -128°; C6-C7-C8-C9 -2°; hydrogen bond N12-H···O1 2.23 Å	3.28

## OCCc1ccc(CO)[nH]1

conformer	shape	relative energy (kJ/mol)
1	H11-O1-C2-C3 -176°; O1-C2-C3-C4 67°; C2-C3-C4-C5 128°; C6-C7-C8-O9 -117°; C7-C8-O9-H20 52°; hydrogen bond N10-H···O1 2.21 Å	0.00
2	H11-O1-C2-C3 49°; O1-C2-C3-C4 -61°; C2-C3-C4-C5 92°; C6-C7-C8-O9 -126°; C7-C8-O9-H20 57°	2.81
3	H11-O1-C2-C3 69°; O1-C2-C3-C4 -60°; C2-C3-C4-C5 -97°; C6-C7-C8-O9 -120°; C7-C8-O9-H20 54°	3.44
4	H11-O1-C2-C3 178°; O1-C2-C3-C4 -67°; C2-C3-C4-C5 -128°; C6-C7-C8-O9 -59°; C7-C8-O9-H20 -35°; hydrogen bond N10-H···O1 2.21 Å	8.49